**Computed bond strengths (gas phase, 298.15 K, some bonds left out, ±0.5 kcal/mol)**

**COC(=O)CNC(=O)CCN**

bond	radicals formed	bond dissociation enthalpy (kcal/mol)
C-O	[CH3] + NCCC(=O)NCC([O])=O	88.6
C-O	C[O] + NCCC(=O)NC[C]=O	100.9
C-C	CO[C]=O + [CH2]NC(=O)CCN	86.9
C-N	[CH2]C(=O)OC + [NH]C(=O)CCN	93.7
C-N	COC(=O)C[NH] + NCC[C]=O	98.8
C-C	COC(=O)CN[C]=O + [CH2]CN	91.4
C-C	[CH2]C(=O)NCC(=O)OC + [CH2]N	82.7
C-N	[CH2]CC(=O)NCC(=O)OC + [NH2]	89.2
C-H	[CH2]OC(=O)CNC(=O)CCN + [H]	100.0
C-H	COC(=O)[CH]NC(=O)CCN + [H]	85.9
N-H	COC(=O)C[N]C(=O)CCN + [H]	110.1
C-H	COC(=O)CNC(=O)[CH]CN + [H]	97.5
C-H	COC(=O)CNC(=O)C[CH]N + [H]	93.7
N-H	COC(=O)CNC(=O)CC[NH] + [H]	100.5

**COC(=O)CNC(=O)CCO**

bond	radicals formed	bond dissociation enthalpy (kcal/mol)
C-O	[CH3] + [O]C(=O)CNC(=O)CCO	90.7
C-O	C[O] + O=[C]CNC(=O)CCO	102.7
C-C	CO[C]=O + [CH2]NC(=O)CCO	88.6
C-N	[CH2]C(=O)OC + [NH]C(=O)CCO	94.5
C-N	COC(=O)C[NH] + O=[C]CCO	99.7
C-C	COC(=O)CN[C]=O + [CH2]CO	92.5
C-C	[CH2]C(=O)NCC(=O)OC + [CH2]O	88.1
C-O	[CH2]CC(=O)NCC(=O)OC + [OH]	98.9
C-H	[CH2]OC(=O)CNC(=O)CCO + [H]	100.8
C-H	COC(=O)[CH]NC(=O)CCO + [H]	85.5
N-H	COC(=O)C[N]C(=O)CCO + [H]	110.2
C-H	COC(=O)CNC(=O)[CH]CO + [H]	96.9
C-H	COC(=O)CNC(=O)C[CH]O + [H]	97.3
O-H	COC(=O)CNC(=O)CC[O] + [H]	108.4

**COC(=O)CNC(=O)CCc1ccccc1**

bond	radicals formed	bond dissociation enthalpy (kcal/mol)
C-O	[CH3] + [O]C(=O)CNC(=O)CCc1ccccc1	88.5
C-O	C[O] + O=[C]CNC(=O)CCc1ccccc1	100.2
C-C	CO[C]=O + [CH2]NC(=O)CCc1ccccc1	86.2
C-N	[CH2]C(=O)OC + [NH]C(=O)CCc1ccccc1	91.8
C-N	COC(=O)C[NH] + O=[C]CCc1ccccc1	96.6
C-C	COC(=O)CN[C]=O + [CH2]Cc1ccccc1	88.9
C-C	[CH2]C(=O)NCC(=O)OC + [CH2]c1ccccc1	75.1
C-C	[CH2]CC(=O)NCC(=O)OC + [c]1ccccc1	103.6
C-H	[CH2]OC(=O)CNC(=O)CCc1ccccc1 + [H]	98.3
C-H	COC(=O)[CH]NC(=O)CCc1ccccc1 + [H]	83.9
N-H	COC(=O)C[N]C(=O)CCc1ccccc1 + [H]	106.8
C-H	COC(=O)CNC(=O)[CH]Cc1ccccc1 + [H]	94.6
C-H	COC(=O)CNC(=O)CCc1[c]cccc1 + [H]	111.8
C-H	COC(=O)CNC(=O)CCc1c[c]ccc1 + [H]	112.4
C-H	COC(=O)CNC(=O)CCc1cc[c]cc1 + [H]	111.4

**COC(=O)CNC(=O)CF**

bond	radicals formed	bond dissociation enthalpy (kcal/mol)
C-O	[CH3] + [O]C(=O)CNC(=O)CF	90.0
C-O	C[O] + O=[C]CNC(=O)CF	101.7
C-C	CO[C]=O + [CH2]NC(=O)CF	86.9
C-N	[CH2]C(=O)OC + [NH]C(=O)CF	96.2
C-N	COC(=O)C[NH] + O=[C]CF	100.2
C-C	COC(=O)CN[C]=O + [CH2]F	89.4
C-F	[CH2]C(=O)NCC(=O)OC + [F]	109.2
C-H	[CH2]OC(=O)CNC(=O)CF + [H]	100.0
C-H	COC(=O)[CH]NC(=O)CF + [H]	85.1
N-H	COC(=O)C[N]C(=O)CF + [H]	112.6
C-H	COC(=O)CNC(=O)[CH]F + [H]	95.3

**COC(=O)CNC(=O)CN**

bond	radicals formed	bond dissociation enthalpy (kcal/mol)
C-O	[CH3] + NCC(=O)NCC([O])=O	88.7
C-O	C[O] + NCC(=O)NC[C]=O	100.8
C-C	CO[C]=O + [CH2]NC(=O)CN	86.3
C-N	[CH2]C(=O)OC + [NH]C(=O)CN	93.3
C-N	COC(=O)C[NH] + NC[C]=O	97.5
C-C	COC(=O)CN[C]=O + [CH2]N	82.7
C-N	[CH2]C(=O)NCC(=O)OC + [NH2]	84.7
C-H	[CH2]OC(=O)CNC(=O)CN + [H]	99.8
C-H	COC(=O)[CH]NC(=O)CN + [H]	83.7
N-H	COC(=O)C[N]C(=O)CN + [H]	109.3
C-H	COC(=O)CNC(=O)[CH]N + [H]	86.6
N-H	COC(=O)CNC(=O)C[NH] + [H]	99.9

**COC(=O)CNC(=O)CNC(C)=O**

bond	radicals formed	bond dissociation enthalpy (kcal/mol)
C-O	[CH3] + CC(=O)NCC(=O)NCC([O])=O	88.7
C-O	C[O] + CC(=O)NCC(=O)NC[C]=O	100.9
C-C	CO[C]=O + [CH2]NC(=O)CNC(C)=O	87.3
C-N	[CH2]C(=O)OC + CC(=O)NCC([NH])=O	94.9
C-N	COC(=O)C[NH] + CC(=O)NC[C]=O	100.9
C-C	COC(=O)CN[C]=O + [CH2]NC(C)=O	84.6
C-N	[CH2]C(=O)NCC(=O)OC + CC([NH])=O	95.7
C-N	COC(=O)CNC(=O)C[NH] + C[C]=O	97.3
C-C	COC(=O)CNC(=O)CN[C]=O + [CH3]	90.4
C-H	[CH2]OC(=O)CNC(=O)CNC(C)=O + [H]	101.4
C-H	COC(=O)[CH]NC(=O)CNC(C)=O + [H]	86.1
N-H	COC(=O)C[N]C(=O)CNC(C)=O + [H]	111.0
C-H	COC(=O)CNC(=O)[CH]NC(C)=O + [H]	85.8
N-H	COC(=O)CNC(=O)C[N]C(C)=O + [H]	110.1
C-H	[CH2]C(=O)NCC(=O)NCC(=O)OC + [H]	99.1

**COC(=O)CNC(=O)CN[N+](=O)[O-]**

bond	radicals formed	bond dissociation enthalpy (kcal/mol)
C-O	[CH3] + [O]C(=O)CNC(=O)CN[N+](=O)[O-]	90.9
C-O	C[O] + O=[C]CNC(=O)CN[N+](=O)[O-]	102.8
C-C	CO[C]=O + [CH2]NC(=O)CN[N+](=O)[O-]	88.2
C-N	[CH2]C(=O)OC + [NH]C(=O)CN[N+](=O)[O-]	94.3
C-N	COC(=O)C[NH] + O=[C]CN[N+](=O)[O-]	99.7
C-C	COC(=O)CN[C]=O + [CH2]N[N+](=O)[O-]	82.7
C-N	[CH2]C(=O)NCC(=O)OC + [NH][N+](=O)[O-]	88.5
C-H	[CH2]OC(=O)CNC(=O)CN[N+](=O)[O-] + [H]	100.2
C-H	COC(=O)[CH]NC(=O)CN[N+](=O)[O-] + [H]	85.7
N-H	COC(=O)C[N]C(=O)CN[N+](=O)[O-] + [H]	109.4
C-H	COC(=O)CNC(=O)[CH]N[N+](=O)[O-] + [H]	86.7
N-H	COC(=O)CNC(=O)C[N][N+](=O)[O-] + [H]	103.7
N-N	COC(=O)CNC(=O)C[NH] + O=[N+][O-]	49.1

**COC(=O)CNC(=O)CO**

bond	radicals formed	bond dissociation enthalpy (kcal/mol)
C-O	[CH3] + [O]C(=O)CNC(=O)CO	90.6
C-O	C[O] + O=[C]CNC(=O)CO	102.4
C-C	CO[C]=O + [CH2]NC(=O)CO	87.8
C-N	[CH2]C(=O)OC + [NH]C(=O)CO	93.4
C-N	COC(=O)C[NH] + O=[C]CO	99.5
C-C	COC(=O)CN[C]=O + [CH2]O	86.7
C-O	[CH2]C(=O)NCC(=O)OC + [OH]	93.1
C-H	[CH2]OC(=O)CNC(=O)CO + [H]	100.1
C-H	COC(=O)[CH]NC(=O)CO + [H]	85.1
N-H	COC(=O)C[N]C(=O)CO + [H]	109.7
C-H	COC(=O)CNC(=O)[CH]O + [H]	85.0
O-H	COC(=O)CNC(=O)C[O] + [H]	106.3